Conformers (calculated, isolated molecules, atoms numbered as in the SMILES, hydrogens last, machine-learned potential, ±0.1 kcal/mol)

CC[C@@H]1NC(=O)[C@H]1C#N

conformer: shape | ΔE (kcal/mol)
1: C1-C2-C3-N4 173° | 0.00
2: C1-C2-C3-N4 -68° | 0.08
3: C1-C2-C3-N4 49° | 0.95

CC(=O)CCOCOCc1ccc(F)cc1

1: C1-C2-C4-C5 156°; C2-C4-C5-O6 -84°; C4-C5-O6-C7 68°; C5-O6-C7-O8 -81°; O6-C7-O8-C9 -68° | 0.00
2: C1-C2-C4-C5 159°; C2-C4-C5-O6 -84°; C4-C5-O6-C7 73°; C5-O6-C7-O8 -81°; O6-C7-O8-C9 170° | 0.11
3: C1-C2-C4-C5 156°; C2-C4-C5-O6 -69°; C4-C5-O6-C7 174°; C5-O6-C7-O8 -165°; O6-C7-O8-C9 65° | 0.59
4: C1-C2-C4-C5 154°; C2-C4-C5-O6 -83°; C4-C5-O6-C7 74°; C5-O6-C7-O8 -81°; O6-C7-O8-C9 168° | 0.92
5: C1-C2-C4-C5 -174°; C2-C4-C5-O6 -175°; C4-C5-O6-C7 -92°; C5-O6-C7-O8 67°; O6-C7-O8-C9 68° | 1.12

N[C@@H](F)CB(O)O

1: H8-N1-C2-F3 60°; N1-C2-C4-B5 58°; C2-C4-B5-O6 153°; C4-B5-O6-H13 178°; C4-B5-O7-H14 0°; hydrogen bond O7-H···N1 1.99 Å | 0.00
2: H8-N1-C2-F3 -65°; N1-C2-C4-B5 -64°; C2-C4-B5-O6 -30°; C4-B5-O6-H13 -4°; C4-B5-O7-H14 176° | 2.10
3: H8-N1-C2-F3 -66°; N1-C2-C4-B5 -68°; C2-C4-B5-O6 -131°; C4-B5-O6-H13 4°; C4-B5-O7-H14 -179°; hydrogen bond N1-H···O7 2.18 Å | 3.82

CC(=O)N/C=C/Cc1ccncc1

1: C1-C2-N4-C5 -179°; C2-N4-C5-C6 -180°; C5-C6-C7-C8 -117°; C6-C7-C8-C9 56° | 0.00
2: C1-C2-N4-C5 179°; C2-N4-C5-C6 -179°; C5-C6-C7-C8 -116°; C6-C7-C8-C9 56° | 0.01
3: C1-C2-N4-C5 -178°; C2-N4-C5-C6 179°; C5-C6-C7-C8 118°; C6-C7-C8-C9 -49° | 0.06
4: C1-C2-N4-C5 -178°; C2-N4-C5-C6 180°; C5-C6-C7-C8 -1°; C6-C7-C8-C9 90° | 0.72
5: C1-C2-N4-C5 0°; C2-N4-C5-C6 180°; C5-C6-C7-C8 0°; C6-C7-C8-C9 89° | 1.24

CC(=O)N/C=C\Cc1ccncc1

1: C1-C2-N4-C5 178°; C2-N4-C5-C6 -180°; C5-C6-C7-C8 46°; C6-C7-C8-C9 -131° | 0.00
2: C1-C2-N4-C5 179°; C2-N4-C5-C6 -178°; C5-C6-C7-C8 49°; C6-C7-C8-C9 -133° | 0.01
3: C1-C2-N4-C5 174°; C2-N4-C5-C6 -179°; C5-C6-C7-C8 49°; C6-C7-C8-C9 -131° | 0.01

C=C[C@@H](O)O/C=C/N

1: C1-C2-C3-O4 16°; C2-C3-O4-H13 56°; C2-C3-O5-C6 164°; C3-O5-C6-C7 13°; C6-C7-N8-H16 -133° | 0.00
2: C1-C2-C3-O4 18°; C2-C3-O4-H13 53°; C2-C3-O5-C6 170°; C3-O5-C6-C7 -138°; C6-C7-N8-H16 14° | 0.06
3: C1-C2-C3-O4 -128°; C2-C3-O4-H13 54°; C2-C3-O5-C6 165°; C3-O5-C6-C7 13°; C6-C7-N8-H16 -10° | 0.12
4: C1-C2-C3-O4 107°; C2-C3-O4-H13 54°; C2-C3-O5-C6 171°; C3-O5-C6-C7 -141°; C6-C7-N8-H16 -14° | 0.73
5: C1-C2-C3-O4 10°; C2-C3-O4-H13 -180°; C2-C3-O5-C6 170°; C3-O5-C6-C7 111°; C6-C7-N8-H16 -144° | 0.93